**Bonds broken and formed (calculated, gas phase, 298.15 K, bond dissociation enthalpies in kJ/mol, from a machine-learned potential, ±1.8 kJ/mol)**

COC=CCF + water, O -> COC=C(O)CF + hydrogen, [H][H]
Broken: C-H in COC=CCF 466.9, O-H in water, O 496.4
Formed: C-O in COC=C(O)CF 452.5, H-H in hydrogen, [H][H] 435.4
ΔH = 963.3 - 887.9 = 75.4 kJ/mol